Calculated bond lengths and angles (isolated molecules, atoms numbered as in the SMILES, hydrogens last)

C=C[C@H](NC(C)=O)S/C=C\c1ccc(Cl)cc1

{"bond": "C1=C2", "length_angstrom": 1.331}
{"bond": "C2-C3", "length_angstrom": 1.499}
{"bond": "C3-N4", "length_angstrom": 1.434}
{"bond": "N4-C5", "length_angstrom": 1.367}
{"bond": "C5-C6", "length_angstrom": 1.507}
{"bond": "C5=O7", "length_angstrom": 1.218}
{"bond": "C3-S8", "length_angstrom": 1.834}
{"bond": "S8-C9", "length_angstrom": 1.750}
{"bond": "C9=C10", "length_angstrom": 1.343}
{"bond": "C10-C11", "length_angstrom": 1.462}
{"bond": "C11:C12", "length_angstrom": 1.399}
{"bond": "C12:C13", "length_angstrom": 1.390}
{"bond": "C13:C14", "length_angstrom": 1.387}
{"bond": "C14-Cl15", "length_angstrom": 1.731}
{"bond": "C14:C16", "length_angstrom": 1.389}
{"bond": "C16:C17", "length_angstrom": 1.386}
{"bond": "C17:C11", "length_angstrom": 1.401}

{"angle": "C1-C2-C3", "value_degrees": 124.8}
{"angle": "C2-C3-N4", "value_degrees": 113.6}
{"angle": "C2-C3-S8", "value_degrees": 106.8}
{"angle": "N4-C3-S8", "value_degrees": 112.1}
{"angle": "C3-N4-C5", "value_degrees": 121.9}
{"angle": "N4-C5-C6", "value_degrees": 115.1}
{"angle": "N4-C5-O7", "value_degrees": 122.6}
{"angle": "C6-C5-O7", "value_degrees": 122.3}
{"angle": "C3-S8-C9", "value_degrees": 98.2}
{"angle": "S8-C9-C10", "value_degrees": 126.9}
{"angle": "C9-C10-C11", "value_degrees": 128.8}
{"angle": "C10-C11-C12", "value_degrees": 123.5}
{"angle": "C10-C11-C17", "value_degrees": 118.4}
{"angle": "C12-C11-C17", "value_degrees": 118.0}

C=C[C@H](O)S/C=C/C(F)F

{"bond": "C1=C2", "length_angstrom": 1.330}
{"bond": "C2-C3", "length_angstrom": 1.499}
{"bond": "C3-O4", "length_angstrom": 1.399}
{"bond": "C3-S5", "length_angstrom": 1.830}
{"bond": "S5-C6", "length_angstrom": 1.745}
{"bond": "C6=C7", "length_angstrom": 1.334}
{"bond": "C7-C8", "length_angstrom": 1.482}
{"bond": "C8-F9", "length_angstrom": 1.362}
{"bond": "C8-F10", "length_angstrom": 1.362}

{"angle": "C1-C2-C3", "value_degrees": 123.6}
{"angle": "C2-C3-O4", "value_degrees": 114.6}
{"angle": "C2-C3-S5", "value_degrees": 106.7}
{"angle": "O4-C3-S5", "value_degrees": 112.2}
{"angle": "C3-S5-C6", "value_degrees": 98.6}
{"angle": "S5-C6-C7", "value_degrees": 123.7}
{"angle": "C6-C7-C8", "value_degrees": 120.8}
{"angle": "C7-C8-F9", "value_degrees": 110.5}
{"angle": "C7-C8-F10", "value_degrees": 110.3}
{"angle": "F9-C8-F10", "value_degrees": 106.1}

C=C[C@H](O)S/C=C\C(F)F

{"bond": "C1=C2", "length_angstrom": 1.330}
{"bond": "C2-C3", "length_angstrom": 1.499}
{"bond": "C3-O4", "length_angstrom": 1.398}
{"bond": "C3-S5", "length_angstrom": 1.833}
{"bond": "S5-C6", "length_angstrom": 1.751}
{"bond": "C6=C7", "length_angstrom": 1.335}
{"bond": "C7-C8", "length_angstrom": 1.485}
{"bond": "C8-F9", "length_angstrom": 1.361}
{"bond": "C8-F10", "length_angstrom": 1.363}

{"angle": "C1-C2-C3", "value_degrees": 123.5}
{"angle": "C2-C3-O4", "value_degrees": 114.6}
{"angle": "C2-C3-S5", "value_degrees": 106.6}
{"angle": "O4-C3-S5", "value_degrees": 112.0}
{"angle": "C3-S5-C6", "value_degrees": 98.2}
{"angle": "S5-C6-C7", "value_degrees": 125.1}
{"angle": "C6-C7-C8", "value_degrees": 124.0}
{"angle": "C7-C8-F9", "value_degrees": 109.6}
{"angle": "C7-C8-F10", "value_degrees": 110.6}
{"angle": "F9-C8-F10", "value_degrees": 106.4}

C=C[C@H](O)S/C=C/CC(C)=O

{"bond": "C1=C2", "length_angstrom": 1.331}
{"bond": "C2-C3", "length_angstrom": 1.492}
{"bond": "C3-O4", "length_angstrom": 1.404}
{"bond": "C3-S5", "length_angstrom": 1.832}
{"bond": "S5-C6", "length_angstrom": 1.753}
{"bond": "C6=C7", "length_angstrom": 1.334}
{"bond": "C7-C8", "length_angstrom": 1.501}
{"bond": "C8-C9", "length_angstrom": 1.522}
{"bond": "C9-C10", "length_angstrom": 1.505}
{"bond": "C9=O11", "length_angstrom": 1.210}

{"angle": "C1-C2-C3", "value_degrees": 124.2}
{"angle": "C2-C3-O4", "value_degrees": 109.7}
{"angle": "C2-C3-S5", "value_degrees": 111.1}
{"angle": "O4-C3-S5", "value_degrees": 112.2}
{"angle": "C3-S5-C6", "value_degrees": 98.7}
{"angle": "S5-C6-C7", "value_degrees": 123.1}
{"angle": "C6-C7-C8", "value_degrees": 123.0}
{"angle": "C7-C8-C9", "value_degrees": 108.6}
{"angle": "C8-C9-C10", "value_degrees": 116.1}
{"angle": "C8-C9-O11", "value_degrees": 121.2}
{"angle": "C10-C9-O11", "value_degrees": 122.7}